Calculated reaction enthalpies from bond strengths (gas phase, 298.15 K, bond dissociation enthalpies in kJ/mol, ±3 kJ/mol):

N#CC(O)(CCl)CC(=O)O + N -> NCC(=O)O + N#CC(O)CCl; broken C-C in N#CC(O)(CCl)CC(=O)O 315, N-H in N 449; formed C-N in NCC(=O)O 345, C-H in N#CC(O)CCl 363; ΔH 764 - 708 = 56 kJ/mol

N#CC(O)(CF)Cc1ccc(C(F)(F)F)cc1 + CCl -> CC(O)(C#N)CF + FC(F)(F)c1ccc(CCl)cc1; broken C-C in N#CC(O)(CF)Cc1ccc(C(F)(F)F)cc1 281, C-Cl in CCl 350; formed C-C in CC(O)(C#N)CF 337, C-Cl in FC(F)(F)c1ccc(CCl)cc1 297; ΔH 631 - 634 = -3 kJ/mol